# Electron affinities of radicals, computed (gas phase, 298.15 K, from a machine-learned potential, ±0.5 kcal/mol)

radical: anion; electron affinity (kcal/mol)
C1NCC2C[N]SC2N1: C1NCC2C[N-]SC2N1; 16.6
C1[N]CC2CNSC2N1: C1[N-]CC2CNSC2N1; 31.6
O=C[CH]NC(=O)OCc1ccccc1: O=C[CH-]NC(=O)OCc1ccccc1; 42.4
C=C[CH]C(=O)N(C)CF: C=C[CH-]C(=O)N(C)CF; 43.2
COCNC(=O)[C](N)C(N)=O: COCNC(=O)[C-](N)C(N)=O; 46.6
CC(=O)O[C]1CC(O)OC1=O: CC(=O)O[C-]1CC(O)OC1=O; 47.3
O=C1OC([N+](=O)[O-])C[C]1F: O=C1OC([N+](=O)[O-])C[C-]1F; 55.6
NC(=O)c1cc([S])c(F)o1: NC(=O)c1cc([S-])c(F)o1; 59.5
[CH2]C(=O)OC1CC(O)OC1=O: [CH2-]C(=O)OC1CC(O)OC1=O; 61.9
COCNC(=O)C(N)C([NH])=O: COCNC(=O)C(N)C([NH-])=O; 74.7
O=CC[N]C(=O)OCc1ccccc1: O=CC[N-]C(=O)OCc1ccccc1; 75.0
[NH]C(=O)c1cc(S)c(F)o1: [NH-]C(=O)c1cc(S)c(F)o1; 77.5
COC[N]C(=O)C(N)C(N)=O: COC[N-]C(=O)C(N)C(N)=O; 80.3